Electron affinities of radicals, computed (isolated molecules, 298.15 K, from a machine-learned potential, ±3 kJ/mol)

radical: anion | electron affinity (kJ/mol)
[NH]Cc1ccc(Cc2ccccc2)cn1: [NH-]Cc1ccc(Cc2ccccc2)cn1 | 102.5
[NH]Cc1ccc(Cc2ccccc2)nc1: [NH-]Cc1ccc(Cc2ccccc2)nc1 | 115.6
[NH]Cc1ccc(F)nc1: [NH-]Cc1ccc(F)nc1 | 126.4